# Reaction energies (computed, gas phase, 298.15 K, ±0.8 kcal/mol)

reaction,type,heat of reaction (kcal/mol),Gibbs energy of reaction (kcal/mol)
C#Cc1ccc2ccc(Cl)nc2c1 + chlorine (ClCl) → C#Cc1cc(Cl)c2ccc(Cl)nc2c1 + hydrogen chloride (Cl),chlorination of the aromatic ring,-28.5,-28.0
C#Cc1ccc2ccc(Cl)nc2c1 + chlorine (ClCl) → C#Cc1ccc2ccc(Cl)nc2c1Cl + hydrogen chloride (Cl),chlorination of the aromatic ring,-26.1,-25.5
C#Cc1ccc2ccc(Cl)nc2c1 + hydrogen ([H][H]) → C=Cc1ccc2ccc(Cl)nc2c1,hydrogenation of the C#C bond to C=C,-41.7,-32.9
C#Cc1ccc2ccc(Cl)nc2c1 + methane (C) → acetylene (C#C) + Cc1ccc2ccc(Cl)nc2c1,exchange of groups with methane,7.0,6.6
C#Cc1ccc2ccc(F)cc2n1 + nitric acid (O[N+](=O)[O-]) → C#Cc1ccc2c([N+](=O)[O-])cc(F)cc2n1 + water (O),nitration of the aromatic ring with nitric acid,-24.9,-23.5
C#Cc1ccc2ccc(F)cc2n1 + hydrogen ([H][H]) → C=Cc1ccc2ccc(F)cc2n1,hydrogenation of the C#C bond to C=C,-44.1,-35.2
C#Cc1ccc2ccc(F)cc2n1 + chlorine (ClCl) → C#Cc1nc2cc(F)ccc2cc1Cl + hydrogen chloride (Cl),chlorination of the aromatic ring,-27.1,-26.6
C#Cc1ccc2ccc(F)cc2n1 + nitric acid (O[N+](=O)[O-]) → C#Cc1cc([N+](=O)[O-])c2ccc(F)cc2n1 + water (O),nitration of the aromatic ring with nitric acid,-24.2,-22.9
C#Cc1ccc2ccc(N(C)C)cc2n1 + chlorine (ClCl) → C#Cc1ccc2ccc(N(C)CCl)cc2n1 + hydrogen chloride (Cl),chlorination of a saturated carbon,-32.8,-31.9
C#Cc1ccc2ccc(N(C)C)cc2n1 + hydrogen ([H][H]) → C=Cc1ccc2ccc(N(C)C)cc2n1,hydrogenation of the C#C bond to C=C,-43.8,-34.6
C#Cc1ccc2ccc(N(C)C)cc2n1 + nitric acid (O[N+](=O)[O-]) → C#Cc1ccc2c([N+](=O)[O-])cc(N(C)C)cc2n1 + water (O),nitration of the aromatic ring with nitric acid,-27.4,-26.1
C#Cc1ccc2ccc(N(C)C)cc2n1 + chlorine (ClCl) → C#Cc1nc2cc(N(C)C)ccc2cc1Cl + hydrogen chloride (Cl),chlorination of the aromatic ring,-27.5,-26.9
C#Cc1ccc2ccc(N)cc2n1 + chlorine (ClCl) → C#Cc1cc(Cl)c2ccc(N)cc2n1 + hydrogen chloride (Cl),chlorination of the aromatic ring,-29.4,-28.9
C#Cc1ccc2ccc(N)cc2n1 + hydrogen ([H][H]) → C=Cc1ccc2ccc(N)cc2n1,hydrogenation of the C#C bond to C=C,-43.7,-34.9
C#Cc1ccc2ccc(N)cc2n1 + nitric acid (O[N+](=O)[O-]) → C#Cc1nc2cc(N)ccc2cc1[N+](=O)[O-] + water (O),nitration of the aromatic ring with nitric acid,-24.7,-23.4
C#Cc1ccc2ccc(N)cc2n1 + nitric acid (O[N+](=O)[O-]) → C#Cc1cc([N+](=O)[O-])c2ccc(N)cc2n1 + water (O),nitration of the aromatic ring with nitric acid,-25.4,-24.1
C#Cc1ccc2ccc(N)nc2c1 + chlorine (ClCl) → C#Cc1ccc2cc(Cl)c(N)nc2c1 + hydrogen chloride (Cl),chlorination of the aromatic ring,-29.4,-28.9
C#Cc1ccc2ccc(N)nc2c1 + chlorine (ClCl) → C#Cc1cc(Cl)c2ccc(N)nc2c1 + hydrogen chloride (Cl),chlorination of the aromatic ring,-29.2,-28.7
C#Cc1ccc2ccc(N)nc2c1 + hydrogen ([H][H]) → C=Cc1ccc2ccc(N)nc2c1,hydrogenation of the C#C bond to C=C,-41.3,-32.5
C#Cc1ccc2ccc(N)nc2c1 + nitric acid (O[N+](=O)[O-]) → C#Cc1cc2nc(N)ccc2cc1[N+](=O)[O-] + water (O),nitration of the aromatic ring with nitric acid,-25.9,-24.6
C#Cc1ccc2ccc(NC(C)=O)nc2c1 + nitric acid (O[N+](=O)[O-]) → C#Cc1cc2nc(NC(C)=O)ccc2cc1[N+](=O)[O-] + water (O),nitration of the aromatic ring with nitric acid,-25.1,-23.5
C#Cc1ccc2ccc(NC(C)=O)nc2c1 + nitric acid (O[N+](=O)[O-]) → C#Cc1ccc2ccc(NC(C)=O)nc2c1[N+](=O)[O-] + water (O),nitration of the aromatic ring with nitric acid,-23.4,-22.2
C#Cc1ccc2ccc(NC(C)=O)nc2c1 + hydrogen ([H][H]) → C=Cc1ccc2ccc(NC(C)=O)nc2c1,hydrogenation of the C#C bond to C=C,-41.5,-32.7
C#Cc1ccc2ccc(NC(C)=O)nc2c1 + methane (C) → acetylene (C#C) + CC(=O)Nc1ccc2ccc(C)cc2n1,exchange of groups with methane,7.4,7.0